Reaction energies (calculated, isolated molecules, 298.15 K, ±0.03 eV):

{"reaction": "CC(CC(=O)O)CC(=O)O + methane (C) -> propionic acid (CCC(=O)O) + CCCC(=O)O", "heat_of_reaction_ev": 0.170}
{"reaction": "CC(CC(=O)O)CC(F)(F)F + methane (C) -> CC(C)CC(=O)O + CC(F)(F)F", "heat_of_reaction_ev": 0.027}
{"reaction": "CC(CC(=O)O)CN(C)C -> CC(C)CN(C)C + carbon dioxide (O=C=O)", "heat_of_reaction_ev": -0.233}